# Proton affinities, calculated (gas phase, 298.15 K, ±0.02 eV)

## CP(C)C1NC1C(F)(F)F

ion formed               atom  proton affinity (eV)
C[PH+](C)C1NC1C(F)(F)F   P     9.548
CP(C)C1[NH2+]C1C(F)(F)F  N     9.170

## CS(=O)(=O)C1NC1C=O

ion formed               atom  proton affinity (eV)
CS(=O)(=O)C1[NH2+]C1C=O  N     8.887
CS(=O)(=[OH+])C1NC1C=O   O     8.361
CS(=O)(=O)C1NC1C=[OH+]   O     8.334

## CS(=O)(=O)C1NC1c1ccc(C(F)(F)F)cc1

ion formed                              atom  proton affinity (eV)
CS(=O)(=O)C1[NH2+]C1c1ccc(C(F)(F)F)cc1  N     8.994
CS(=O)(=[OH+])C1NC1c1ccc(C(F)(F)F)cc1   O     8.387

## CS(=O)C1NC1[N+](=O)[O-]

ion formed                    atom  proton affinity (eV)
CS(=[OH+])C1NC1[N+](=O)[O-]   O     8.701
CS(=O)C1[NH2+]C1[N+](=O)[O-]  N     8.674

## CSC1NC1C

ion formed     atom  proton affinity (eV)
CSC1[NH2+]C1C  N     9.621
C[SH+]C1NC1C   S     8.694

## CSC1NC1CO

ion formed      atom  proton affinity (eV)
CSC1[NH2+]C1CO  N     9.750
C[SH+]C1NC1CO   S     8.692

## C[Si](C)(C)C1NC1C(N)=O

ion formed                   atom  proton affinity (eV)
C[Si](C)(C)C1[NH2+]C1C(N)=O  N     9.820
C[Si](C)(C)C1NC1C(N)=[OH+]   O     9.508

## C[Si](C)(C)C1NC1Cc1ccccc1

ion formed                      atom  proton affinity (eV)
C[Si](C)(C)C1[NH2+]C1Cc1ccccc1  N     10.154

## C[Si](C)(C)C1NC1c1ccccc1

ion formed                     atom  proton affinity (eV)
C[Si](C)(C)C1[NH2+]C1c1ccccc1  N     9.954

## C[Si](C)(C)C1NC1c1ccco1

ion formed                    atom  proton affinity (eV)
C[Si](C)(C)C1[NH2+]C1c1ccco1  N     9.932

## ClC1NC1C1CCC1

ion formed          atom  proton affinity (eV)
ClC1[NH2+]C1C1CCC1  N     9.317

## ClC1NC1c1cccs1

ion formed           atom  proton affinity (eV)
ClC1[NH2+]C1c1cccs1  N     9.221